# Conformers (calculated, isolated molecules, atoms numbered as in the SMILES, hydrogens last, ±0.4 kJ/mol)

## CC#CCC(=O)C[C@@H](O)S(C)(=O)=O

{"conformer": "1", "shape": "C3-C4-C5-O6 132°; C4-C5-C7-C8 -133°; C5-C7-C8-O9 -49°; C7-C8-O9-H22 29°; C7-C8-S10-C11 -170°; hydrogen bond O9-H···O6 1.84 Å", "energy_above_the_lowest_kj_per_mol": 0.0}
{"conformer": "2", "shape": "C3-C4-C5-O6 132°; C4-C5-C7-C8 -134°; C5-C7-C8-O9 -49°; C7-C8-O9-H22 29°; C7-C8-S10-C11 -169°; hydrogen bond O9-H···O6 1.83 Å", "energy_above_the_lowest_kj_per_mol": 0.0}
{"conformer": "3", "shape": "C3-C4-C5-O6 128°; C4-C5-C7-C8 170°; C5-C7-C8-O9 61°; C7-C8-O9-H22 -59°; C7-C8-S10-C11 -173°; hydrogen bond O9-H···O6 2.02 Å", "energy_above_the_lowest_kj_per_mol": 10.9}
{"conformer": "4", "shape": "C3-C4-C5-O6 115°; C4-C5-C7-C8 163°; C5-C7-C8-O9 61°; C7-C8-O9-H22 -56°; C7-C8-S10-C11 -173°; hydrogen bond O9-H···O6 1.99 Å", "energy_above_the_lowest_kj_per_mol": 11.3}
{"conformer": "5", "shape": "C3-C4-C5-O6 -137°; C4-C5-C7-C8 46°; C5-C7-C8-O9 62°; C7-C8-O9-H22 176°; C7-C8-S10-C11 -55°", "energy_above_the_lowest_kj_per_mol": 12.0}

## CC#CCC(=O)C[C@@H](O)c1ccc(C#N)cc1

{"conformer": "1", "shape": "C3-C4-C5-O6 148°; C4-C5-C7-C8 -179°; C5-C7-C8-O9 60°; C7-C8-O9-H26 -65°; C7-C8-C10-C11 -103°; hydrogen bond O9-H···O6 2.10 Å", "energy_above_the_lowest_kj_per_mol": 0.0}
{"conformer": "2", "shape": "C3-C4-C5-O6 147°; C4-C5-C7-C8 -179°; C5-C7-C8-O9 60°; C7-C8-O9-H26 -65°; C7-C8-C10-C11 74°; hydrogen bond O9-H···O6 2.09 Å", "energy_above_the_lowest_kj_per_mol": 0.0}
{"conformer": "3", "shape": "C3-C4-C5-O6 128°; C4-C5-C7-C8 174°; C5-C7-C8-O9 61°; C7-C8-O9-H26 -63°; C7-C8-C10-C11 73°; hydrogen bond O9-H···O6 2.06 Å", "energy_above_the_lowest_kj_per_mol": 0.2}
{"conformer": "4", "shape": "C3-C4-C5-O6 135°; C4-C5-C7-C8 -127°; C5-C7-C8-O9 -65°; C7-C8-O9-H26 41°; C7-C8-C10-C11 67°; hydrogen bond O9-H···O6 1.96 Å", "energy_above_the_lowest_kj_per_mol": 4.6}
{"conformer": "5", "shape": "C3-C4-C5-O6 137°; C4-C5-C7-C8 -143°; C5-C7-C8-O9 -64°; C7-C8-O9-H26 46°; C7-C8-C10-C11 66°; hydrogen bond O9-H···O6 1.96 Å", "energy_above_the_lowest_kj_per_mol": 4.8}

## CC#CCC(=O)C[C@@H](O)c1ccc(F)cc1

{"conformer": "1", "shape": "C3-C4-C5-O6 -114°; C4-C5-C7-C8 -139°; C5-C7-C8-O9 -61°; C7-C8-O9-H25 42°; C7-C8-C10-C11 83°; hydrogen bond O9-H···O6 1.95 Å", "energy_above_the_lowest_kj_per_mol": 0.0}
{"conformer": "2", "shape": "C3-C4-C5-O6 117°; C4-C5-C7-C8 168°; C5-C7-C8-O9 62°; C7-C8-O9-H25 -61°; C7-C8-C10-C11 76°; hydrogen bond O9-H···O6 2.04 Å", "energy_above_the_lowest_kj_per_mol": 0.2}
{"conformer": "3", "shape": "C3-C4-C5-O6 119°; C4-C5-C7-C8 170°; C5-C7-C8-O9 61°; C7-C8-O9-H25 -61°; C7-C8-C10-C11 77°; hydrogen bond O9-H···O6 2.05 Å", "energy_above_the_lowest_kj_per_mol": 0.2}
{"conformer": "4", "shape": "C3-C4-C5-O6 113°; C4-C5-C7-C8 140°; C5-C7-C8-O9 169°; C7-C8-O9-H25 180°; C7-C8-C10-C11 94°", "energy_above_the_lowest_kj_per_mol": 2.3}
{"conformer": "5", "shape": "C3-C4-C5-O6 133°; C4-C5-C7-C8 -116°; C5-C7-C8-O9 -66°; C7-C8-O9-H25 37°; C7-C8-C10-C11 -109°; hydrogen bond O9-H···O6 1.99 Å", "energy_above_the_lowest_kj_per_mol": 3.0}

## CC#CCC(=O)C[C@@H](O)c1ccco1

{"conformer": "1", "shape": "C3-C4-C5-O6 133°; C4-C5-C7-C8 177°; C5-C7-C8-O9 62°; C7-C8-O9-H23 -65°; C7-C8-C10-C11 -121°; hydrogen bond O9-H···O6 2.11 Å", "energy_above_the_lowest_kj_per_mol": 0.0}
{"conformer": "2", "shape": "C3-C4-C5-O6 -120°; C4-C5-C7-C8 -142°; C5-C7-C8-O9 -61°; C7-C8-O9-H23 45°; C7-C8-C10-C11 -112°; hydrogen bond O9-H···O6 1.94 Å", "energy_above_the_lowest_kj_per_mol": 0.2}
{"conformer": "3", "shape": "C3-C4-C5-O6 137°; C4-C5-C7-C8 -145°; C5-C7-C8-O9 -64°; C7-C8-O9-H23 52°; C7-C8-C10-C11 -137°; hydrogen bond O9-H···O6 2.01 Å", "energy_above_the_lowest_kj_per_mol": 0.4}
{"conformer": "4", "shape": "C3-C4-C5-O6 4°; C4-C5-C7-C8 -136°; C5-C7-C8-O9 -65°; C7-C8-O9-H23 49°; C7-C8-C10-C11 -137°; hydrogen bond O9-H···O6 2.00 Å", "energy_above_the_lowest_kj_per_mol": 4.4}
{"conformer": "5", "shape": "C3-C4-C5-O6 114°; C4-C5-C7-C8 144°; C5-C7-C8-O9 167°; C7-C8-O9-H23 80°; C7-C8-C10-C11 102°", "energy_above_the_lowest_kj_per_mol": 7.3}

## CC(=O)[C@@H](O)CC(=O)CC=O

{"conformer": "1", "shape": "C1-C2-C4-O5 44°; C2-C4-O5-H16 78°; C2-C4-C6-C7 -58°; C4-C6-C7-O8 -41°; C6-C7-C9-C10 59°; hydrogen bond O5-H···O8 2.00 Å", "energy_above_the_lowest_kj_per_mol": 0.0}
{"conformer": "2", "shape": "C1-C2-C4-O5 -180°; C2-C4-O5-H16 0°; C2-C4-C6-C7 -174°; C4-C6-C7-O8 149°; C6-C7-C9-C10 -60°; hydrogen bond O5-H···O3 1.98 Å", "energy_above_the_lowest_kj_per_mol": 1.1}
{"conformer": "3", "shape": "C1-C2-C4-O5 36°; C2-C4-O5-H16 71°; C2-C4-C6-C7 -59°; C4-C6-C7-O8 -29°; C6-C7-C9-C10 169°; hydrogen bond O5-H···O8 2.04 Å", "energy_above_the_lowest_kj_per_mol": 3.9}
{"conformer": "4", "shape": "C1-C2-C4-O5 -179°; C2-C4-O5-H16 -5°; C2-C4-C6-C7 -56°; C4-C6-C7-O8 97°; C6-C7-C9-C10 116°; hydrogen bond O5-H···O3 1.98 Å", "energy_above_the_lowest_kj_per_mol": 4.3}
{"conformer": "5", "shape": "C1-C2-C4-O5 -177°; C2-C4-O5-H16 -8°; C2-C4-C6-C7 -60°; C4-C6-C7-O8 87°; C6-C7-C9-C10 -137°; hydrogen bond O5-H···O3 1.96 Å", "energy_above_the_lowest_kj_per_mol": 4.9}

## CC(=O)[C@@H](O)CC(=O)CCC#N

{"conformer": "1", "shape": "C1-C2-C4-O5 -177°; C2-C4-O5-H17 -8°; C2-C4-C6-C7 -62°; C4-C6-C7-O8 73°; C6-C7-C9-C10 176°; hydrogen bond O5-H···O3 1.96 Å", "energy_above_the_lowest_kj_per_mol": 0.0}
{"conformer": "2", "shape": "C1-C2-C4-O5 43°; C2-C4-O5-H17 75°; C2-C4-C6-C7 -58°; C4-C6-C7-O8 -37°; C6-C7-C9-C10 178°; hydrogen bond O5-H···O8 2.01 Å", "energy_above_the_lowest_kj_per_mol": 0.5}
{"conformer": "3", "shape": "C1-C2-C4-O5 41°; C2-C4-O5-H17 74°; C2-C4-C6-C7 -58°; C4-C6-C7-O8 -34°; C6-C7-C9-C10 169°; hydrogen bond O5-H···O8 2.02 Å", "energy_above_the_lowest_kj_per_mol": 1.5}
{"conformer": "4", "shape": "C1-C2-C4-O5 20°; C2-C4-O5-H17 -174°; C2-C4-C6-C7 173°; C4-C6-C7-O8 12°; C6-C7-C9-C10 -165°; hydrogen bond O5-H···O8 2.12 Å", "energy_above_the_lowest_kj_per_mol": 6.0}
{"conformer": "5", "shape": "C1-C2-C4-O5 -180°; C2-C4-O5-H17 0°; C2-C4-C6-C7 -171°; C4-C6-C7-O8 140°; C6-C7-C9-C10 -174°; hydrogen bond O5-H···O3 1.98 Å", "energy_above_the_lowest_kj_per_mol": 7.9}